Reaction enthalpies from bond strengths (calculated, gas phase, 298.15 K, bond dissociation enthalpies in kJ/mol, from a machine-learned potential, ±2 kJ/mol)

C1=CN(C2CC2)CC1 + ClCl (chlorine) -> ClC1CC1 (chlorocyclopropane) + ClN1C=CCC1; broken C-N in C1=CN(C2CC2)CC1 317, Cl-Cl in ClCl (chlorine) 242; formed C-Cl in ClC1CC1 (chlorocyclopropane) 384, N-Cl in ClN1C=CCC1 172; ΔH 559 - 556 = 3 kJ/mol